Reaction thermochemistry, calculated (gas phase, 298.15 K, ±0.02 eV)

| reaction | type | ΔH (eV) |
| --- | --- | --- |
| CN(C)C(C)(C)CN + ClCl (chlorine) -> CN(C)C(C)(C)C(N)Cl + Cl (hydrogen chloride) | chlorination of a saturated carbon | -1.424 |
| CN(C)C(C)(C)CN + C (methane) -> CC (ethane) + CC(CN)N(C)C | exchange of groups with methane | 0.141 |
| C=Cc1nc(F)cs1 + ClCl (chlorine) -> C=Cc1nc(F)c(Cl)s1 + Cl (hydrogen chloride) | chlorination of the aromatic ring | -0.993 |
| C=Cc1nc(F)cs1 + O (water) -> OCCc1nc(F)cs1 | addition of water to the C=C bond | -0.386 |
| CSC(C)Br + N (ammonia) -> CSC(C)N + Br (hydrogen bromide) | exchange of bromine for amino | 0.135 |